Reaction enthalpies from bond strengths (calculated, isolated molecules, 298.15 K, bond dissociation enthalpies in kJ/mol, machine-learned potential, ±2 kJ/mol)

O=CC=CC=CCc1ccccc1 + Br (hydrogen bromide) → Brc1ccccc1 (bromobenzene) + CC=CC=CC=O
Broken: C-C in O=CC=CC=CCc1ccccc1 342.7, Br-H in Br (hydrogen bromide) 364.7
Formed: C-Br in Brc1ccccc1 (bromobenzene) 343.3, C-H in CC=CC=CC=O 339.0
ΔH = 707.4 - 682.3 = 25.1 kJ/mol

O=CC=CC=CS + C (methane) → CC=O (acetaldehyde) + C=CC=CS
Broken: C-C in O=CC=CC=CS 416.1, C-H in C (methane) 438.0
Formed: C-C in CC=O (acetaldehyde) 353.0, C-H in C=CC=CS 468.2
ΔH = 854.1 - 821.2 = 32.9 kJ/mol

CC(C)C=CC=CN + F (hydrogen fluoride) → CF (fluoromethane) + CCC=CC=CN
Broken: C-C in CC(C)C=CC=CN 281.6, F-H in F (hydrogen fluoride) 570.3
Formed: C-F in CF (fluoromethane) 461.5, C-H in CCC=CC=CN 325.1
ΔH = 851.9 - 786.6 = 65.3 kJ/mol

NC=CC=COC(F)(F)F + N (ammonia) → NOC(F)(F)F + C=CC=CN
Broken: O-C in NC=CC=COC(F)(F)F 464.2, N-H in N (ammonia) 448.6
Formed: O-N in NOC(F)(F)F 278.8, C-H in C=CC=CN 467.7
ΔH = 912.8 - 746.5 = 166.3 kJ/mol